Calculated enthalpies of isomers of C6H8N6O2S (isolated molecules, 298.15 K, from a machine-learned potential, ±3 kJ/mol)

isomer,enthalpy above the lowest of these (kJ/mol)
NC(=O)SCNc1cnnc(C(N)=O)n1,0.0
Nc1[nH]ccc1S(=O)(=O)Nc1ncn[nH]1,75.3